Conformers of C=C(CO/C=C\Br)c1ccc([N+](=O)[O-])cc1 (calculated, gas phase, atoms numbered as in the SMILES, hydrogens last, ±0.4 kJ/mol)

conformer,shape,energy above the lowest (kJ/mol)
1,C1-C2-C3-O4 -111°; C2-C3-O4-C5 68°; C3-O4-C5-C6 -160°; C1-C2-C8-C9 -34°; C10-C11-N12-O13 180°,0.00
2,C1-C2-C3-O4 -135°; C2-C3-O4-C5 63°; C3-O4-C5-C6 -154°; C1-C2-C8-C9 -153°; C10-C11-N12-O13 2°,0.65
3,C1-C2-C3-O4 -134°; C2-C3-O4-C5 64°; C3-O4-C5-C6 -143°; C1-C2-C8-C9 37°; C10-C11-N12-O13 -180°,0.66
4,C1-C2-C3-O4 9°; C2-C3-O4-C5 78°; C3-O4-C5-C6 -166°; C1-C2-C8-C9 -34°; C10-C11-N12-O13 -2°,3.13